Conformers (calculated, gas phase, atoms numbered as in the SMILES, hydrogens last, from a machine-learned potential, ±0.1 kcal/mol)

**CCO[C@H]1CC[C@@]1(CN)[P@](C)CN(C)C**

conformer	shape	ΔE (kcal/mol)
1	C1-C2-O3-C4 177°; C2-O3-C4-C5 158°; C6-C7-C8-N9 -168°; C7-C8-N9-H28 -71°; C6-C7-P10-C11 -86°; hydrogen bond N9-H···N13 2.04 Å	0.00
2	C1-C2-O3-C4 -179°; C2-O3-C4-C5 68°; C6-C7-C8-N9 -157°; C7-C8-N9-H28 -65°; C6-C7-P10-C11 -82°	0.43
3	C1-C2-O3-C4 -81°; C2-O3-C4-C5 140°; C6-C7-C8-N9 -145°; C7-C8-N9-H28 -172°; C6-C7-P10-C11 -68°; hydrogen bond N9-H···N13 2.13 Å	0.44
4	C1-C2-O3-C4 87°; C2-O3-C4-C5 148°; C6-C7-C8-N9 -174°; C7-C8-N9-H28 169°; C6-C7-P10-C11 36°	0.47

**NN[C@H]1CCC[C@]2(C(=O)OC3CCCCC3)CCC[C@H]12**

conformer	shape	ΔE (kcal/mol)
1	H21-N1-N2-C3 -155°; N1-N2-C3-C4 -53°; C6-C7-C8-O9 -3°; C7-C8-O10-C11 -179°; C8-O10-C11-C12 -156°	0.00
2	H21-N1-N2-C3 156°; N1-N2-C3-C4 168°; C6-C7-C8-O9 179°; C7-C8-O10-C11 177°; C8-O10-C11-C12 162°	0.33
3	H21-N1-N2-C3 31°; N1-N2-C3-C4 -62°; C6-C7-C8-O9 131°; C7-C8-O10-C11 179°; C8-O10-C11-C12 -80°	0.83
4	H21-N1-N2-C3 -155°; N1-N2-C3-C4 72°; C6-C7-C8-O9 -102°; C7-C8-O10-C11 -177°; C8-O10-C11-C12 -83°	0.88
5	H21-N1-N2-C3 29°; N1-N2-C3-C4 166°; C6-C7-C8-O9 -7°; C7-C8-O10-C11 180°; C8-O10-C11-C12 -155°	1.27